## Bonds broken and formed, calculated (gas phase, 298.15 K, bond dissociation enthalpies in kJ/mol, from a machine-learned potential, ±2 kJ/mol)

C=CC(=C)C#N + bromine, BrBr → C=CC(C#N)=CBr + hydrogen bromide, Br
Broken: C-H in C=CC(=C)C#N 477.0, Br-Br in bromine, BrBr 192.5
Formed: C-Br in C=CC(C#N)=CBr 342.1, H-Br in hydrogen bromide, Br 364.7
ΔH = 669.5 - 706.8 = -37.3 kJ/mol

CN=C(COC)OC + water, O → COCO + CN=COC
Broken: C-C in CN=C(COC)OC 367.9, O-H in water, O 496.4
Formed: C-O in COCO 408.7, C-H in CN=COC 428.4
ΔH = 864.3 - 837.1 = 27.2 kJ/mol